Computed positions (Å), relaxed positions (Å), forces (eV/Å, ±0.009) and work on the way back, half of force times distance (eV), a distorted molecule. Atoms in the order of the SMILES, hydrogens last

# CC(=O)[C@H](C=O)/C=C\C(=O)O

atom x y z x0 y0 z0 Fx Fy Fz work
C1 -0.558 -2.731 -0.980 -0.558 -2.731 -0.980 0.008 0.000 -0.009 0.000
C2 0.284 -1.921 -0.039 0.284 -1.921 -0.039 0.007 0.022 0.010 0.000
O3 1.030 -2.419 0.771 1.030 -2.419 0.771 0.015 -0.015 0.020 0.000
C4 0.144 -0.405 -0.153 0.144 -0.405 -0.153 0.023 -0.028 0.057 0.000
C5 0.920 0.097 -1.374 0.920 0.097 -1.374 0.014 0.089 -0.009 0.000
O6 1.491 -0.624 -2.149 1.491 -0.624 -2.149 -0.011 -0.044 0.007 0.000
C7 0.655 0.304 1.062 0.655 0.304 1.062 -0.120 -0.145 -0.275 0.000
C8 0.340 1.543 1.459 0.340 1.543 1.459 1.247 -0.310 1.528 0.000
C9 -0.575 2.431 0.868 -0.629 2.407 0.763 -4.104 -1.471 -7.575 0.526
O10 -1.176 2.172 -0.291 -1.176 2.172 -0.291 2.415 0.836 4.456 0.000
O11 -0.859 3.538 1.456 -0.859 3.538 1.456 0.247 1.540 1.807 0.000
H12 -0.319 -3.784 -0.875 -0.319 -3.784 -0.875 -0.001 0.001 0.005 0.000
H13 -0.379 -2.405 -2.003 -0.379 -2.405 -2.003 -0.003 0.000 0.001 0.000
H14 -1.613 -2.566 -0.756 -1.613 -2.566 -0.756 0.000 0.002 0.002 0.000
H15 -0.894 -0.127 -0.347 -0.894 -0.127 -0.347 -0.029 0.087 0.010 0.000
H16 0.917 1.191 -1.487 0.917 1.191 -1.487 -0.023 0.007 0.017 0.000
H17 1.365 -0.266 1.647 1.365 -0.266 1.647 0.000 0.035 0.016 0.000
H18 0.781 1.951 2.355 0.781 1.951 2.355 0.245 -0.228 0.183 0.000
H19 -1.499 4.047 0.942 -1.499 4.047 0.942 0.070 -0.378 -0.250 0.000

Sum of the work: 0.526 eV. Energy above the relaxed shape: 0.576 eV